**Computed reaction energies (gas phase, 298.15 K, from a machine-learned potential, ±0.7 kcal/mol)**

{"reaction": "COc1ccc(C(O)(CC#N)OC)cc1 + chlorine (ClCl) ⇌ COc1ccc(C(O)(CC#N)OC)cc1Cl + hydrogen chloride (Cl)", "type": "chlorination of the aromatic ring", "reaction_enthalpy_kcal_per_mol": -26.3, "delta_g_kcal_per_mol": -25.5}
{"reaction": "COc1ccc(C(O)(CC#N)OC)cc1 + chlorine (ClCl) ⇌ COc1ccc(C(O)(OC)C(Cl)C#N)cc1 + hydrogen chloride (Cl)", "type": "chlorination of a saturated carbon", "reaction_enthalpy_kcal_per_mol": -22.7, "delta_g_kcal_per_mol": -21.7}
{"reaction": "N#Cc1nccc(C(=O)O)n1 + methylamine (CN) ⇌ CNC(=O)c1ccnc(C#N)n1 + water (O)", "type": "condensation of the acid with methylamine", "reaction_enthalpy_kcal_per_mol": -12.3, "delta_g_kcal_per_mol": -11.9}
{"reaction": "N#Cc1nccc(C(=O)O)n1 + water (O) ⇌ NC(=O)c1nccc(C(=O)O)n1", "type": "addition of water to the C≡N bond", "reaction_enthalpy_kcal_per_mol": -24.5, "delta_g_kcal_per_mol": -13.1}
{"reaction": "CN1CNC2CSC2C1 + chlorine (ClCl) ⇌ CN1CNC2CSC2C1Cl + hydrogen chloride (Cl)", "type": "chlorination of a saturated carbon", "reaction_enthalpy_kcal_per_mol": -34.6, "delta_g_kcal_per_mol": -34.3}
{"reaction": "CN1CNC2CSC2C1 + hydrogen peroxide (OO) ⇌ CN1CNC2CS(=O)C2C1 + water (O)", "type": "oxidation of the sulfur atom with hydrogen peroxide", "reaction_enthalpy_kcal_per_mol": -52.2, "delta_g_kcal_per_mol": -50.9}
{"reaction": "CC(=O)C1CCCC(N)O1 + water (O) ⇌ CC(O)(O)C1CCCC(N)O1", "type": "hydration of the carbonyl group", "reaction_enthalpy_kcal_per_mol": -5.7, "delta_g_kcal_per_mol": 6.2}
{"reaction": "CC(=O)C1CCCC(N)O1 + methylamine (CN) ⇌ CN=C(C)C1CCCC(N)O1 + water (O)", "type": "imine formation with methylamine", "reaction_enthalpy_kcal_per_mol": -0.5, "delta_g_kcal_per_mol": 0.4}